**Computed reaction enthalpies from bond strengths (isolated molecules, 298.15 K, bond dissociation enthalpies in kJ/mol, from a machine-learned potential, ±1.9 kJ/mol)**

CC#CCS(C)=O + O → CS(=O)CC#CCO + [H][H]; broken C-H in CC#CCS(C)=O 380.6, O-H in O 496.4; formed C-O in CS(=O)CC#CCO 335.7, H-H in [H][H] 435.4; ΔH 877.0 - 771.1 = 105.9 kJ/mol

CC(=O)CCS(C)=O + Br → CS(=O)CCBr + CC=O; broken C-C in CC(=O)CCS(C)=O 347.6, Br-H in Br 364.7; formed C-Br in CS(=O)CCBr 286.3, C-H in CC=O 372.9; ΔH 712.3 - 659.2 = 53.1 kJ/mol

CS(=O)CBr + N → NBr + CS(C)=O; broken Br-C in CS(=O)CBr 285.2, N-H in N 448.6; formed Br-N in NBr 217.8, C-H in CS(C)=O 424.5; ΔH 733.8 - 642.3 = 91.5 kJ/mol

CS(=O)CC(C)(C)C + [H][H] → CC(C)CS(C)=O + C; broken C-C in CS(=O)CC(C)(C)C 352.9, H-H in [H][H] 435.4; formed C-H in CC(C)CS(C)=O 397.3, C-H in C 438.0; ΔH 788.3 - 835.3 = -47.0 kJ/mol

CS(=O)CF + Br → CS(=O)CBr + F; broken C-F in CS(=O)CF 450.7, Br-H in Br 364.7; formed C-Br in CS(=O)CBr 285.2, F-H in F 570.3; ΔH 815.4 - 855.5 = -40.1 kJ/mol